Calculated reaction thermochemistry (gas phase, 298.15 K, ±0.6 to 1.2 kcal/mol):

reaction: heat of reaction (kcal/mol) | ΔG (kcal/mol)
N#CC1(F)CCCN1 + C = C#N + CC1(F)CCCN1: 0.0 | -0.6
N#CC1(F)CCCN1 + O = NC(=O)C1(F)CCCN1: -24.7 | -13.2
N#CC1(N)CC1(S)CN + ClCl = N#CC1(N)C(Cl)C1(S)CN + Cl: -26.0 | -25.5
N#CC1(N)CC1(S)CN + O = NCC1(S)CC1(N)C(N)=O: -21.6 | -9.3
N#CC1(NO)CCC1 + O = NC(=O)C1(NO)CCC1: -20.7 | -9.3
N#CC1(NO)CCC1 + C = C#N + CC1(NO)CCC1: 6.0 | 5.9
N#CC1(OC(F)(F)F)CCCCCC1CNc1ccsc1 + C = C#N + CC1(OC(F)(F)F)CCCCCC1CNc1ccsc1: 3.6 | 3.4
N#CC1(OC(F)(F)F)CCCCCC1CNc1ccsc1 + O[N+](=O)[O-] = N#CC1(OC(F)(F)F)CCCCCC1CNc1csc([N+](=O)[O-])c1 + O: -27.0 | -24.9